Computed bond strengths (gas phase, 298.15 K, some bonds left out, ±0.5 kcal/mol)

**NNC(F)(F)C1CO1**

bond	radicals formed	bond dissociation enthalpy (kcal/mol)
N-N	[NH2] + [NH]C(F)(F)C1CO1	72.0
C-N	[NH]N + F[C](F)C1CO1	80.6
N-H	N[N]C(F)(F)C1CO1 + [H]	84.2
N-H	[NH]NC(F)(F)C1CO1 + [H]	87.7
C-C	NN[C](F)F + [CH]1CO1	99.6
C-H	NNC(F)(F)C1[CH]O1 + [H]	105.3
C-H	NNC(F)(F)[C]1CO1 + [H]	106.0
C-F	NN[C](F)C1CO1 + [F]	120.4

**CSCC(C)(C)C(N)=O**

bond	radicals formed	bond dissociation enthalpy (kcal/mol)
C-S	C[S] + [CH2]C(C)(C)C(N)=O	72.3
C-S	[CH3] + CC(C)(C[S])C(N)=O	72.5
C-C	[CH2]SC + C[C](C)C(N)=O	72.7
C-C	CSC[C](C)C(N)=O + [CH3]	78.7
C-C	CSC[C](C)C + N[C]=O	82.1
C-H	CS[CH]C(C)(C)C(N)=O + [H]	91.4
C-H	[CH2]SCC(C)(C)C(N)=O + [H]	94.2
C-N	CSCC(C)(C)[C]=O + [NH2]	97.8
C-H	[CH2]C(C)(CSC)C(N)=O + [H]	102.6
N-H	CSCC(C)(C)C([NH])=O + [H]	108.6

**CC(=O)C=C(O)C=O**

bond	radicals formed	bond dissociation enthalpy (kcal/mol)
C-C	[CH3] + O=[C]C=C(O)C=O	87.9
C-H	CC(=O)C=C(O)[C]=O + [H]	92.9
C-H	[CH2]C(=O)C=C(O)C=O + [H]	95.9
O-H	CC(=O)C=C([O])C=O + [H]	96.4
C-C	C[C]=O + [CH]=C(O)C=O	102.8
C-H	CC(=O)[C]=C(O)C=O + [H]	116.5
C-O	CC(=O)C=[C]C=O + [OH]	118.5